## Bond lengths and angles (computed, gas phase, atoms numbered as in the SMILES, hydrogens last)

### CC(=O)[C@]1(C)CCC[C@H](CCO)CO1

| bond | length (Å) |
| --- | --- |
| C1-C2 | 1.507 |
| C2=O3 | 1.212 |
| C2-C4 | 1.535 |
| C4-C5 | 1.524 |
| C4-C6 | 1.533 |
| C6-C7 | 1.528 |
| C7-C8 | 1.528 |
| C8-C9 | 1.526 |
| C9-C10 | 1.529 |
| C10-C11 | 1.519 |
| C11-O12 | 1.420 |
| C9-C13 | 1.521 |
| C13-O14 | 1.419 |
| O14-C4 | 1.421 |

| angle | value (degrees) |
| --- | --- |
| C1-C2-O3 | 122.1 |
| C1-C2-C4 | 117.2 |
| O3-C2-C4 | 120.7 |
| C2-C4-C5 | 107.2 |
| C2-C4-C6 | 110.5 |
| C2-C4-O14 | 110.0 |
| C5-C4-C6 | 111.0 |
| C5-C4-O14 | 104.8 |
| C6-C4-O14 | 113.2 |
| C4-C6-C7 | 113.7 |
| C6-C7-C8 | 113.7 |
| C7-C8-C9 | 115.7 |
| C8-C9-C10 | 111.8 |
| C8-C9-C13 | 112.8 |

### CC(=O)[C@]1(C)CCC[C@@H](CCO)CO1

| bond | length (Å) |
| --- | --- |
| C1-C2 | 1.502 |
| C2=O3 | 1.212 |
| C2-C4 | 1.537 |
| C4-C5 | 1.526 |
| C4-C6 | 1.528 |
| C6-C7 | 1.528 |
| C7-C8 | 1.527 |
| C8-C9 | 1.526 |
| C9-C10 | 1.529 |
| C10-C11 | 1.513 |
| C11-O12 | 1.422 |
| C9-C13 | 1.523 |
| C13-O14 | 1.418 |
| O14-C4 | 1.422 |

| angle | value (degrees) |
| --- | --- |
| C1-C2-O3 | 122.1 |
| C1-C2-C4 | 118.5 |
| O3-C2-C4 | 119.4 |
| C2-C4-C5 | 107.2 |
| C2-C4-C6 | 109.0 |
| C2-C4-O14 | 105.9 |
| C5-C4-C6 | 110.9 |
| C5-C4-O14 | 110.5 |
| C6-C4-O14 | 113.1 |
| C4-C6-C7 | 113.9 |
| C6-C7-C8 | 113.5 |
| C7-C8-C9 | 115.9 |
| C8-C9-C10 | 111.5 |
| C8-C9-C13 | 113.0 |

### CC(=O)[C@]1(C)CCCC[C@@H]1Oc1ccncc1

| bond | length (Å) |
| --- | --- |
| C1-C2 | 1.511 |
| C2=O3 | 1.210 |
| C2-C4 | 1.535 |
| C4-C5 | 1.536 |
| C4-C6 | 1.533 |
| C6-C7 | 1.525 |
| C7-C8 | 1.524 |
| C8-C9 | 1.525 |
| C9-C10 | 1.524 |
| C10-O11 | 1.437 |
| O11-C12 | 1.351 |
| C12:C13 | 1.392 |
| C13:C14 | 1.393 |
| C14:N15 | 1.331 |
| N15:C16 | 1.340 |
| C16:C17 | 1.383 |
| C10-C4 | 1.532 |
| C17:C12 | 1.395 |

| angle | value (degrees) |
| --- | --- |
| C1-C2-O3 | 120.8 |
| C1-C2-C4 | 118.5 |
| O3-C2-C4 | 120.7 |
| C2-C4-C5 | 106.4 |
| C2-C4-C6 | 109.5 |
| C2-C4-C10 | 109.6 |
| C5-C4-C6 | 110.9 |
| C5-C4-C10 | 109.8 |
| C6-C4-C10 | 110.5 |
| C4-C6-C7 | 112.7 |
| C6-C7-C8 | 111.0 |
| C7-C8-C9 | 110.9 |
| C8-C9-C10 | 111.6 |
| C9-C10-O11 | 110.1 |

### CC(=O)[C@]1(C)CS[C@H](C)[C@]1(C=O)OCCO

| bond | length (Å) |
| --- | --- |
| C1-C2 | 1.508 |
| C2=O3 | 1.211 |
| C2-C4 | 1.532 |
| C4-C5 | 1.538 |
| C4-C6 | 1.537 |
| C6-S7 | 1.816 |
| S7-C8 | 1.825 |
| C8-C9 | 1.519 |
| C8-C10 | 1.538 |
| C10-C11 | 1.533 |
| C11=O12 | 1.204 |
| C10-O13 | 1.421 |
| O13-C14 | 1.430 |
| C14-C15 | 1.508 |
| C15-O16 | 1.414 |
| C10-C4 | 1.561 |

| angle | value (degrees) |
| --- | --- |
| C1-C2-O3 | 120.8 |
| C1-C2-C4 | 118.5 |
| O3-C2-C4 | 120.7 |
| C2-C4-C5 | 107.8 |
| C2-C4-C6 | 110.5 |
| C2-C4-C10 | 111.6 |
| C5-C4-C6 | 108.0 |
| C5-C4-C10 | 112.3 |
| C6-C4-C10 | 106.7 |
| C4-C6-S7 | 107.6 |
| C6-S7-C8 | 94.7 |
| S7-C8-C9 | 112.5 |
| S7-C8-C10 | 107.5 |
| C9-C8-C10 | 114.6 |

### CC(=O)[C@]1(C)CS[C@H](C)[C@@]1(C=O)OCCO

| bond | length (Å) |
| --- | --- |
| C1-C2 | 1.507 |
| C2=O3 | 1.214 |
| C2-C4 | 1.526 |
| C4-C5 | 1.535 |
| C4-C6 | 1.534 |
| C6-S7 | 1.815 |
| S7-C8 | 1.826 |
| C8-C9 | 1.523 |
| C8-C10 | 1.551 |
| C10-C11 | 1.534 |
| C11=O12 | 1.208 |
| C10-O13 | 1.412 |
| O13-C14 | 1.424 |
| C14-C15 | 1.511 |
| C15-O16 | 1.411 |
| C10-C4 | 1.553 |

| angle | value (degrees) |
| --- | --- |
| C1-C2-O3 | 120.6 |
| C1-C2-C4 | 117.9 |
| O3-C2-C4 | 121.5 |
| C2-C4-C5 | 108.2 |
| C2-C4-C6 | 111.2 |
| C2-C4-C10 | 110.7 |
| C5-C4-C6 | 110.0 |
| C5-C4-C10 | 110.9 |
| C6-C4-C10 | 105.8 |
| C4-C6-S7 | 105.9 |
| C6-S7-C8 | 95.0 |
| S7-C8-C9 | 110.0 |
| S7-C8-C10 | 106.8 |
| C9-C8-C10 | 117.3 |

### CC(=O)[C@]1(C)CS[C@@H](C)[C@@]1(C=O)OCCO

| bond | length (Å) |
| --- | --- |
| C1-C2 | 1.505 |
| C2=O3 | 1.214 |
| C2-C4 | 1.527 |
| C4-C5 | 1.530 |
| C4-C6 | 1.526 |
| C6-S7 | 1.813 |
| S7-C8 | 1.835 |
| C8-C9 | 1.519 |
| C8-C10 | 1.541 |
| C10-C11 | 1.533 |
| C11=O12 | 1.207 |
| C10-O13 | 1.418 |
| O13-C14 | 1.422 |
| C14-C15 | 1.503 |
| C15-O16 | 1.418 |
| C10-C4 | 1.556 |

| angle | value (degrees) |
| --- | --- |
| C1-C2-O3 | 120.9 |
| C1-C2-C4 | 118.6 |
| O3-C2-C4 | 120.5 |
| C2-C4-C5 | 107.8 |
| C2-C4-C6 | 111.2 |
| C2-C4-C10 | 109.8 |
| C5-C4-C6 | 111.7 |
| C5-C4-C10 | 113.2 |
| C6-C4-C10 | 103.1 |
| C4-C6-S7 | 105.2 |
| C6-S7-C8 | 94.0 |
| S7-C8-C9 | 111.0 |
| S7-C8-C10 | 106.1 |
| C9-C8-C10 | 115.6 |